# Calculated bonds broken and formed (isolated molecules, 298.15 K, bond dissociation enthalpies in kJ/mol, machine-learned potential, ±1.9 kJ/mol)

C=CCC=C=CBr + hydrogen fluoride, F → FCC=C=CBr + ethylene, C=C
Broken: C-C in C=CCC=C=CBr 360.9, F-H in hydrogen fluoride, F 570.3
Formed: C-F in FCC=C=CBr 404.7, C-H in ethylene, C=C 462.1
ΔH = 931.2 - 866.8 = 64.4 kJ/mol